## Vibrations of O[C@@H]1C[C@H]1/C=C\S, C5H8OS (calculated, isolated molecules, harmonic)

Harmonic vibrations (cm^-1): 47, 102, 217, 248, 294, 312, 398, 437, 490, 616, 692, 730, 820, 840, 929, 948, 951, 1014, 1045, 1093, 1102, 1129, 1184, 1227, 1233, 1295, 1336, 1393, 1434, 1500, 1646, 2705, 3138, 3142, 3145, 3161, 3192, 3240, 3838
Zero-point energy: 74.7 kcal/mol
Entropy at 298.15 K (vibrations below 60 cm^-1 counted as 60): 367.4 J/(mol K)
Rotational constants (GHz): 3.666, 1.447, 1.091